## Enthalpies of homolysis, computed (isolated molecules, 298.15 K, ±0.02 eV)

### COC(=O)c1c[nH]c([N+](=O)[O-])n1

| bond | radicals formed | enthalpy of homolysis (eV) |
| --- | --- | --- |
| C-O | methyl radical ([CH3]) + [O]C(=O)c1c[nH]c([N+](=O)[O-])n1 | 3.884 |
| C-O | methoxy radical (C[O]) + O=[C]c1c[nH]c([N+](=O)[O-])n1 | 4.398 |
| C-C | CO[C]=O + O=[N+]([O-])c1n[c]c[nH]1 | 4.847 |
| C-H | [CH2]OC(=O)c1c[nH]c([N+](=O)[O-])n1 + hydrogen atom ([H]) | 4.311 |
| C-H | COC(=O)c1[c][nH]c([N+](=O)[O-])n1 + hydrogen atom ([H]) | 5.306 |
| N-H | COC(=O)C1=C[N]C([N+](=O)[O-])=N1 + hydrogen atom ([H]) | 4.489 |
| C-N | COC(=O)c1c[nH][c]n1 + O=[N+][O-] | 3.152 |

### COC(=O)c1nc(Br)c[nH]1

| bond | radicals formed | enthalpy of homolysis (eV) |
| --- | --- | --- |
| C-O | methyl radical ([CH3]) + [O]C(=O)c1nc(Br)c[nH]1 | 3.933 |
| C-O | methoxy radical (C[O]) + O=[C]c1nc(Br)c[nH]1 | 4.421 |
| C-C | CO[C]=O + Brc1c[nH][c]n1 | 4.881 |
| C-Br | COC(=O)c1n[c]c[nH]1 + bromine atom ([Br]) | 3.673 |
| C-H | [CH2]OC(=O)c1nc(Br)c[nH]1 + hydrogen atom ([H]) | 4.317 |
| C-H | COC(=O)c1nc(Br)[c][nH]1 + hydrogen atom ([H]) | 5.295 |
| N-H | COC(=O)C1=NC(Br)=C[N]1 + hydrogen atom ([H]) | 4.277 |